Effects of one substituent (calculated, gas phase, 298.15 K, ±0.5 kcal/mol)

**Bond dissociation enthalpy**

substituent	molecule	product	bond dissociation enthalpy (kcal/mol)
amino	Nc1cccc(CCO)c1	Nc1c[c]cc(CCO)c1 + [H]	112.4
isopropyl	CC(C)c1cccc(CCO)c1	CC(C)c1c[c]cc(CCO)c1 + [H]	112.4
H	(2-hydroxyethyl)benzene, OCCc1ccccc1	OCCc1c[c]ccc1 + [H]	112.6
acetamido	CC(=O)Nc1cccc(CCO)c1	CC(=O)Nc1c[c]cc(CCO)c1 + [H]	112.6
hydroxy	OCCc1cccc(O)c1	OCCc1c[c]cc(O)c1 + [H]	112.6
ethynyl	C#Cc1cccc(CCO)c1	C#Cc1c[c]cc(CCO)c1 + [H]	112.8
carbamoyl	NC(=O)c1cccc(CCO)c1	NC(=O)c1c[c]cc(CCO)c1 + [H]	112.8
methoxycarbonyl	COC(=O)c1cccc(CCO)c1	COC(=O)c1c[c]cc(CCO)c1 + [H]	113.0

**Deprotonation enthalpy**

substituent,molecule,product,deprotonation enthalpy (kcal/mol)
nitro,O=CC(CC1CC1)[N+](=O)[O-],O=C[C-](CC1CC1)[N+](=O)[O-],326.9
cyanomethyl,N#CCC(C=O)CC1CC1,N#CC[C-](C=O)CC1CC1,349.5
2-hydroxyethyl,O=CC(CCO)CC1CC1,O=C[C-](CCO)CC1CC1,349.9
trifluoromethoxy,O=CC(CC1CC1)OC(F)(F)F,O=C[C-](CC1CC1)OC(F)(F)F,350.7
4-methoxyphenyl,COc1ccc(C(C=O)CC2CC2)cc1,COc1ccc([C-](C=O)CC2CC2)cc1,352.1
aminomethyl,NCC(C=O)CC1CC1,NC[C-](C=O)CC1CC1,359.1
H,O=CCCC1CC1,O=C[CH-]CC1CC1,363.3

**Hydrolysis of the nitrate with O**

substituent,molecule,product,reaction enthalpy (kcal/mol)
trifluoromethoxy,O=[N+]([O-])OCCOC(F)(F)F,OCCOC(F)(F)F + O[N+](=O)[O-],2.8
carbamoyl,NC(=O)CCO[N+](=O)[O-],NC(=O)CCO + O[N+](=O)[O-],2.9
amino,NCCO[N+](=O)[O-],NCCO + O[N+](=O)[O-],4.5
difluoromethyl,O=[N+]([O-])OCCC(F)F,OCCC(F)F + O[N+](=O)[O-],4.6
4-pyridyl,O=[N+]([O-])OCCc1ccncc1,OCCc1ccncc1 + O[N+](=O)[O-],4.9
phenyl,O=[N+]([O-])OCCc1ccccc1,OCCc1ccccc1 + O[N+](=O)[O-],5.3
propargyl,C#CCCCO[N+](=O)[O-],C#CCCCO + O[N+](=O)[O-],6.1
cyclobutyl,O=[N+]([O-])OCCC1CCC1,OCCC1CCC1 + O[N+](=O)[O-],6.8